## Calculated reaction enthalpies from bond strengths (isolated molecules, 298.15 K, bond dissociation enthalpies in kJ/mol, ±2 kJ/mol)

CSc1cc2ccc(OC(C)=O)cc2o1 + chlorine, ClCl -> hydrogen chloride, Cl + CC(=O)Oc1ccc2cc(SCCl)oc2c1; broken H-C in CSc1cc2ccc(OC(C)=O)cc2o1 400.7, Cl-Cl in chlorine, ClCl 242.0; formed H-Cl in hydrogen chloride, Cl 431.1, C-Cl in CC(=O)Oc1ccc2cc(SCCl)oc2c1 322.3; ΔH 642.7 - 753.4 = -110.7 kJ/mol

CC(=O)c1c[nH]c(C=O)n1 + methane, C -> ethane, CC + O=Cc1c[nH]c(C=O)n1; broken C-C in CC(=O)c1c[nH]c(C=O)n1 370.1, C-H in methane, C 438.0; formed C-C in ethane, CC 376.5, C-H in O=Cc1c[nH]c(C=O)n1 387.4; ΔH 808.1 - 763.9 = 44.2 kJ/mol